## Geometry and vibrations of CO[C@H](O)C[C@@H]1SCO[C@]2(C(F)F)C[C@]([N+](=O)[O-])(C(F)(F)F)[C@H]12, C11H14F5NO5S (computed, isolated molecules, Å, at the energy minimum)

37
CO[C@H](O)C[C@@H]1SCO[C@]2(C(F)F)C[C@]([N+](=O)[O-])(C(F)(F)F)[C@H]12
C 0.11 0.22 -3.24
H 1.65 -2.09 -2.37
H 2.91 1.62 3.75
H 3.10 1.92 0.91
H 1.05 0.40 2.03
C -1.63 -0.78 -0.05
O -1.33 -0.22 2.18
H 1.57 0.61 -0.93
C 1.87 1.92 3.84
N -1.74 -1.09 1.42
F -2.59 1.39 0.13
H 0.45 -1.03 0.30
H 1.80 2.77 4.51
C -0.33 -1.48 -1.64
F 0.28 -3.52 -2.61
S -0.14 1.65 -2.19
H -2.45 -2.16 -1.62
H -0.21 0.49 -4.25
H 1.28 1.09 4.23
O -2.23 -2.15 1.76
O 1.36 2.35 2.58
O 2.73 1.08 1.20
H -1.42 -2.93 -0.38
C 0.52 0.85 -0.70
F -2.99 0.28 -1.67
H 0.91 2.78 0.13
C -1.60 -2.03 -0.96
H -0.48 1.98 0.85
C 1.41 1.35 1.62
C 0.53 1.82 0.47
H 1.17 -0.04 -3.25
F -3.90 -0.31 0.18
C 0.77 -2.50 -1.87
C -0.15 -0.50 -0.45
F 1.17 -3.03 -0.68
O -0.68 -0.90 -2.87
C -2.78 0.18 -0.37

Vibrational wavenumbers, cm⁻¹: 36, 41, 48, 60, 67, 71, 74, 112, 118, 122, 138, 155, 161, 188, 202, 218, 227, 244, 263, 281, 297, 335, 344, 345, 372, 383, 418, 454, 474, 483, 508, 545, 551, 564, 586, 591, 608, 673, 699, 732, 746, 762, 780, 803, 842, 878, 887, 931, 961, 986, 1003, 1036, 1061, 1077, 1108, 1114, 1119, 1122, 1139, 1148, 1164, 1172, 1188, 1194, 1213, 1220, 1232, 1235, 1243, 1262, 1267, 1294, 1308, 1329, 1336, 1349, 1354, 1378, 1383, 1389, 1403, 1426, 1431, 1434, 1473, 1481, 1482, 1490, 1502, 1521, 1616, 3015, 3024, 3024, 3042, 3060, 3065, 3098, 3098, 3115, 3148, 3155, 3156, 3186, 3798
Zero-point energy: 168.8 kcal/mol
Entropy at 298.15 K (vibrations below 60 cm^-1 counted as 60): 657.0 J/(mol K)
Rotational constants (GHz): 0.287, 0.210, 0.189